Heats of reaction (computed, isolated molecules, 298.15 K, ±3 kJ/mol)

reaction	reaction enthalpy (kJ/mol)	Gibbs energy of reaction (kJ/mol)
O=C(O)C(O)C(=O)OCF + methane, C -> CC(O)C(=O)OCF + formic acid, O=CO	13.3	2.8
CCc1ncc(O)cn1 + chlorine, ClCl -> Oc1cnc(CCCl)nc1 + hydrogen chloride, Cl	-120.3	-116.9